Computed bond dissociation enthalpy by substituent (isolated molecules, 298.15 K, machine-learned potential, ±0.018 eV)

substituent,molecule,product,bond dissociation enthalpy (eV)
methylthio,CSCOCO,CSCO[CH]O + [H],4.182
hydroxymethyl,OCCOCO,O[CH]OCCO + [H],4.223
ethyl,CCCOCO,CCCO[CH]O + [H],4.171
chloro,OCOCCl,O[CH]OCCl + [H],4.248
vinyl,C=CCOCO,C=CCO[CH]O + [H],4.213
carbamoyl,NC(=O)COCO,NC(=O)CO[CH]O + [H],4.232
ethynyl,C#CCOCO,C#CCO[CH]O + [H],4.208
aminomethyl,NCCOCO,NCCO[CH]O + [H],4.109
amino,NCOCO,NCO[CH]O + [H],4.154
bromo,OCOCBr,O[CH]OCBr + [H],4.255
methyl,CCOCO,CCO[CH]O + [H],4.170
tert-butyl,CC(C)(C)COCO,CC(C)(C)CO[CH]O + [H],4.171
acetamido,CC(=O)NCOCO,CC(=O)NCO[CH]O + [H],4.153
acetyl,CC(=O)COCO,CC(=O)CO[CH]O + [H],4.130
dimethylamino,CN(C)COCO,CN(C)CO[CH]O + [H],4.124
methylsulfonyl,CS(=O)(=O)COCO,CS(=O)(=O)CO[CH]O + [H],4.201
trifluoromethyl,OCOCC(F)(F)F,O[CH]OCC(F)(F)F + [H],4.242
methoxycarbonyl,COC(=O)COCO,COC(=O)CO[CH]O + [H],4.144
cyano,N#CCOCO,N#CCO[CH]O + [H],4.259
nitro,O=[N+]([O-])COCO,O=[N+]([O-])CO[CH]O + [H],4.277
mercapto,OCOCS,O[CH]OCS + [H],4.215
cyclopropyl,OCOCC1CC1,O[CH]OCC1CC1 + [H],4.172
methoxy,COCOCO,COCO[CH]O + [H],4.255
benzyl,OCOCCc1ccccc1,O[CH]OCCc1ccccc1 + [H],4.175
fluoro,OCOCF,O[CH]OCF + [H],4.208
phenyl,OCOCc1ccccc1,O[CH]OCc1ccccc1 + [H],4.189
formyl,O=CCOCO,O=CCO[CH]O + [H],4.153
carboxy,O=C(O)COCO,O=C(O)CO[CH]O + [H],4.125
isopropyl,CC(C)COCO,CC(C)CO[CH]O + [H],4.169
acetoxy,CC(=O)OCOCO,CC(=O)OCO[CH]O + [H],4.186
H,COCO,CO[CH]O + [H],4.171
hydroxy,OCOCO,O[CH]OCO + [H],4.159